A relaxed molecule: calculated positions (Å); atoms in the order of the SMILES, hydrogens last

## CC(=O)Cc1ccc(C(C)(C)C)o1

atom x y z
C1 0.00 3.09 -1.50
C2 0.59 2.19 -2.55
O3 1.60 2.47 -3.16
C4 -0.16 0.90 -2.85
C5 -0.70 0.23 -1.64
C6 -1.95 -0.05 -1.20
C7 -1.79 -0.66 0.09
C8 -0.46 -0.69 0.34
C9 0.38 -1.18 1.48
C10 -0.53 -1.75 2.57
C11 1.20 -0.02 2.05
C12 1.33 -2.27 0.98
O13 0.22 -0.15 -0.71
H14 -1.07 3.24 -1.68
H15 0.09 2.61 -0.52
H16 0.53 4.04 -1.50
H17 0.52 0.25 -3.40
H18 -1.00 1.14 -3.51
H19 -2.87 0.14 -1.73
H20 -2.57 -1.02 0.74
H21 0.07 -2.10 3.40
H22 -1.11 -2.59 2.19
H23 -1.22 -0.99 2.94
H24 1.83 -0.37 2.86
H25 1.83 0.42 1.28
H26 0.54 0.76 2.44
H27 1.95 -2.63 1.80
H28 1.98 -1.89 0.20
H29 0.77 -3.12 0.58